Geometry and vibrations, computed (gas phase, Å, at the energy minimum)

NC(=O)c1cc2cccc(N)c2[nH]1, C9H9N3O

Frequencies (harmonic, cm-1): 36, 90, 100, 134, 183, 231, 259, 268, 294, 349, 436, 490, 518, 524, 554, 560, 579, 603, 638, 648, 723, 742, 749, 758, 797, 821, 875, 883, 965, 987, 1036, 1083, 1091, 1128, 1160, 1195, 1220, 1294, 1320, 1363, 1393, 1427, 1463, 1477, 1542, 1583, 1630, 1635, 1669, 1676, 1742, 3172, 3189, 3205, 3241, 3534, 3617, 3632, 3654, 3757
Zero-point energy: 108.5 kcal/mol
Entropy at 298.15 K (vibrations below 60 cm^-1 counted as 60): 439.5 J/(mol K)
Rotational constants (GHz): 1.797, 0.529, 0.409

22
NC(=O)c1cc2cccc(N)c2[nH]1 C9H9N3O
C 0.4277 0.1729 -0.4778
N -0.8718 0.5979 -0.5282
C 2.8863 -0.9014 0.1112
H -1.2960 1.2462 -1.1684
H -0.9182 -1.1342 2.2592
C -0.6800 -0.6239 1.3410
N 1.2522 1.2202 -2.5061
C 2.7013 -0.1364 -1.0591
C 1.4729 0.4089 -1.3822
C -2.9544 0.5085 0.7108
H -4.5466 0.3341 1.9556
N -3.6033 0.0315 1.8008
H 0.4042 0.9870 -3.0015
O -3.4951 1.2087 -0.1311
C -1.5379 0.1267 0.5733
H 3.8679 -1.3059 0.3135
H -3.1177 -0.4620 2.5236
H 2.0287 1.2085 -3.1488
C 1.8502 -1.1537 0.9835
C 0.5897 -0.6046 0.6866
H 3.5386 0.0228 -1.7264
H 2.0009 -1.7518 1.8706

NC(=O)c1cc2cccc(S)c2[nH]1, C9H8N2OS

Frequencies (harmonic, cm-1): 46, 92, 115, 120, 142, 166, 210, 265, 275, 343, 400, 424, 493, 516, 551, 559, 584, 596, 634, 640, 706, 745, 762, 792, 820, 868, 911, 948, 964, 979, 986, 1067, 1092, 1134, 1164, 1212, 1231, 1306, 1339, 1355, 1413, 1455, 1470, 1532, 1572, 1615, 1631, 1656, 1747, 2678, 3186, 3197, 3209, 3242, 3615, 3641, 3753
Zero-point energy: 97.4 kcal/mol
Entropy at 298.15 K (vibrations below 60 cm^-1 counted as 60): 450.8 J/(mol K)
Rotational constants (GHz): 1.249, 0.486, 0.351

21
NC(=O)c1cc2cccc(S)c2[nH]1 C9H8N2OS
H 3.5377 -1.5583 1.2793
C 3.0575 -0.2934 -0.4058
C 1.4523 -1.1470 1.2120
H 2.3281 0.9664 -1.9794
N -3.4791 1.3349 -1.1460
O -3.5730 0.0386 0.7097
H -1.4086 -0.8792 1.4300
H -2.9483 1.6411 -1.9378
H 4.0852 -0.2415 -0.7354
C -0.4929 0.8355 -1.1127
C -2.9242 0.5572 -0.1838
N -0.8838 -0.4081 0.7122
H -0.6392 1.4816 -1.9618
S 1.0405 -2.1395 2.6199
C 0.7499 0.2989 -0.6566
H -4.4793 1.4031 -1.1697
C 0.4579 -0.4754 0.4903
C 2.0774 0.3834 -1.1041
C -1.4618 0.3764 -0.2524
C 2.7502 -1.0481 0.7433
H 0.7535 -1.1266 3.4491

NC(=O)c1cccc2cc(C(F)(F)F)[nH]c12, C10H7F3N2O

Frequencies (harmonic, cm-1): 18, 47, 80, 102, 136, 205, 218, 258, 274, 298, 335, 382, 390, 445, 470, 510, 539, 550, 589, 598, 605, 607, 638, 683, 720, 750, 757, 761, 812, 837, 878, 916, 966, 979, 992, 1076, 1096, 1113, 1174, 1175, 1203, 1218, 1244, 1274, 1336, 1338, 1404, 1417, 1459, 1481, 1537, 1612, 1621, 1645, 1658, 1731, 3182, 3193, 3209, 3270, 3608, 3614, 3751
Zero-point energy: 101.5 kcal/mol
Entropy at 298.15 K (vibrations below 60 cm^-1 counted as 60): 477.9 J/(mol K)
Rotational constants (GHz): 0.947, 0.347, 0.266

23
NC(=O)c1cccc2cc(C(F)(F)F)[nH]c12 C10H7F3N2O
N 3.1917 1.8424 0.1377
H 3.8386 1.0846 0.0453
C -0.0003 -0.0151 0.0365
H 3.2154 -0.7134 0.7535
F -4.4689 -0.0424 -0.6967
H 2.2940 -2.9616 0.9144
C -2.1767 0.1351 -0.3702
C -1.9497 -1.1914 -0.1384
C 1.8509 1.6372 0.0887
C 2.1609 -0.8495 0.5560
H -0.8611 1.8437 -0.3465
C -3.4541 0.8191 -0.6983
H 3.5113 2.7715 -0.0667
C 1.6335 -2.1457 0.6599
N -1.0087 0.8491 -0.2711
C 1.3644 0.2427 0.2352
C 0.2886 -2.3897 0.4448
H -2.6910 -1.9700 -0.1553
F -3.4140 1.4006 -1.9049
C -0.5494 -1.3145 0.1296
F -3.7371 1.7898 0.1809
O 1.0694 2.5695 -0.0582
H -0.1076 -3.3923 0.5238

NC(=O)c1cccc2cc(F)[nH]c12, C9H7FN2O

Frequencies (harmonic, cm-1): 50, 131, 140, 172, 252, 296, 318, 348, 371, 421, 468, 510, 542, 546, 569, 595, 619, 642, 675, 742, 750, 754, 772, 824, 882, 906, 974, 985, 1023, 1077, 1106, 1170, 1177, 1194, 1240, 1324, 1335, 1388, 1414, 1466, 1492, 1534, 1618, 1628, 1644, 1668, 1729, 3182, 3191, 3208, 3278, 3611, 3621, 3747
Zero-point energy: 93.4 kcal/mol
Entropy at 298.15 K (vibrations below 60 cm^-1 counted as 60): 416.5 J/(mol K)
Rotational constants (GHz): 1.237, 0.707, 0.451

20
NC(=O)c1cccc2cc(F)[nH]c12 C9H7FN2O
H -3.0108 0.2954 1.3851
C -1.5836 -0.3438 -0.1005
H 4.0080 1.0223 0.1441
H 1.0615 1.3328 2.1740
N 3.0906 0.9590 0.5464
C 0.7706 0.2728 0.3245
C 2.1747 0.2390 -0.1523
H -1.2909 1.3570 2.8048
C 0.3444 0.8754 1.5065
C -0.2135 -0.3385 -0.4566
C -1.3280 -1.4318 -2.0130
H -3.3396 -1.2688 -1.1993
H 0.8033 -1.1896 -2.0825
C -2.2886 -1.0586 -1.1278
N -0.0855 -1.0107 -1.6431
C -1.9723 0.2823 1.0848
C -1.0038 0.8810 1.8785
F -1.4438 -2.1214 -3.1335
O 2.5018 -0.4238 -1.1303
H 2.8053 1.6700 1.1905